Conformers (calculated, gas phase, atoms numbered as in the SMILES, hydrogens last, ±0.004 eV)

COC(=O)[C@]1(/C=N/O)C[C@H](OC)CC[C@H]2CCCC[C@@H]21

conformer: shape | ΔE (eV)
1: C1-O2-C3-O4 -2°; O2-C3-C5-C6 175°; C3-C5-C6-N7 142°; C6-N7-O8-H25 178°; C9-C10-O11-C12 80°; C14 on C15 equatorial; C5 on C20 equatorial | 0.000
2: C1-O2-C3-O4 -1°; O2-C3-C5-C6 175°; C3-C5-C6-N7 146°; C6-N7-O8-H25 178°; C9-C10-O11-C12 81°; C14 on C15 equatorial; C5 on C20 equatorial | 0.032
3: C1-O2-C3-O4 1°; O2-C3-C5-C6 -46°; C3-C5-C6-N7 -79°; C6-N7-O8-H25 179°; C9-C10-O11-C12 83°; C14 on C15 equatorial; C5 on C20 equatorial | 0.074
4: C1-O2-C3-O4 -1°; O2-C3-C5-C6 22°; C3-C5-C6-N7 -140°; C6-N7-O8-H25 -179°; C9-C10-O11-C12 80°; C14 on C15 equatorial; C5 on C20 equatorial | 0.079
5: C1-O2-C3-O4 0°; O2-C3-C5-C6 179°; C3-C5-C6-N7 -120°; C6-N7-O8-H25 -178°; C9-C10-O11-C12 80° | 0.108

COC(=O)[C@]1(/C=N/O)C[C@@H](OC)CC[C@@H]2CCCC[C@@H]21

1: C1-O2-C3-O4 -2°; O2-C3-C5-C6 142°; C3-C5-C6-N7 -142°; C6-N7-O8-H25 -179°; C9-C10-O11-C12 -151°; C14 on C15 equatorial; C5 on C20 axial | 0.000
2: C1-O2-C3-O4 -1°; O2-C3-C5-C6 -65°; C3-C5-C6-N7 102°; C6-N7-O8-H25 -179°; C9-C10-O11-C12 -171° | 0.001
3: C1-O2-C3-O4 -4°; O2-C3-C5-C6 -72°; C3-C5-C6-N7 -17°; C6-N7-O8-H25 -179°; C9-C10-O11-C12 -61° | 0.051
4: C1-O2-C3-O4 0°; O2-C3-C5-C6 76°; C3-C5-C6-N7 -141°; C6-N7-O8-H25 -179°; C9-C10-O11-C12 -159° | 0.068
5: C1-O2-C3-O4 -2°; O2-C3-C5-C6 146°; C3-C5-C6-N7 -144°; C6-N7-O8-H25 -178°; C9-C10-O11-C12 75°; C14 on C15 equatorial; C5 on C20 axial | 0.073

COC(=O)c1c[nH]c2cc(CO)ccc12

1: C1-O2-C3-O4 0°; O2-C3-C5-C6 0°; C9-C10-C11-O12 -73°; C10-C11-O12-H24 -50° | 0.000
2: C1-O2-C3-O4 0°; O2-C3-C5-C6 179°; C9-C10-C11-O12 -36°; C10-C11-O12-H24 -58° | 0.002
3: C1-O2-C3-O4 0°; O2-C3-C5-C6 -179°; C9-C10-C11-O12 -127°; C10-C11-O12-H24 51° | 0.006
4: C1-O2-C3-O4 0°; O2-C3-C5-C6 -1°; C9-C10-C11-O12 -2°; C10-C11-O12-H24 179° | 0.015
5: C1-O2-C3-O4 0°; O2-C3-C5-C6 179°; C9-C10-C11-O12 -2°; C10-C11-O12-H24 177° | 0.026

O=C[C@]12CC[C@H]1CCN[C@H]2NO

1: O1-C2-C3-C4 4°; N9-C10-N11-O12 -57°; C10-N11-O12-H26 -125° | 0.000
2: O1-C2-C3-C4 96°; N9-C10-N11-O12 -59°; C10-N11-O12-H26 -124° | 0.029
3: O1-C2-C3-C4 1°; N9-C10-N11-O12 -166°; C10-N11-O12-H26 -121° | 0.041
4: O1-C2-C3-C4 164°; N9-C10-N11-O12 169°; C10-N11-O12-H26 117° | 0.063
5: O1-C2-C3-C4 140°; N9-C10-N11-O12 56°; C10-N11-O12-H26 126°; C2 on C3 equatorial; C4 on C3 axial; C5 on C6 axial; N11 on C10 equatorial | 0.109